Calculated vibrations of CO[C@H]1C[C@H]2OCC[C@@H]([N+](=O)[O-])[C@H]2CO1, C9H15NO5 (isolated molecules, harmonic):

Vibrational wavenumbers, cm⁻¹: 37, 60, 80, 110, 140, 156, 183, 222, 265, 282, 299, 321, 333, 372, 412, 476, 493, 538, 568, 593, 664, 703, 740, 794, 830, 869, 894, 896, 935, 960, 983, 999, 1020, 1029, 1056, 1085, 1110, 1123, 1154, 1159, 1179, 1187, 1199, 1224, 1229, 1274, 1282, 1292, 1313, 1329, 1336, 1364, 1370, 1385, 1392, 1397, 1404, 1407, 1415, 1426, 1443, 1466, 1480, 1495, 1498, 1502, 1511, 1520, 1607, 2961, 2977, 3013, 3023, 3053, 3064, 3068, 3073, 3083, 3087, 3121, 3122, 3123, 3137, 3150
Zero-point energy: 6.876 eV
Entropy at 298.15 K (vibrations below 60 cm^-1 counted as 60): 481.4 J/(mol K)
Rotational constants (GHz): 1.002, 0.444, 0.387